Geometry (calculated, isolated molecules, Å, at the energy minimum)

19
C5H9NO3S
H -0.348 -3.405 -0.795
H 0.958 -2.290 -1.278
C 0.147 2.004 1.054
N 1.081 -0.255 1.652
H 0.422 -2.346 0.437
H -0.927 0.228 1.476
C 0.116 -2.441 -0.604
C -0.102 0.238 -0.502
S -1.110 -1.189 -0.966
C -0.800 1.513 -0.971
H 1.979 0.040 1.287
C 0.024 0.479 0.994
H -0.540 1.800 -1.983
O -1.252 -1.121 -2.439
H 0.878 0.134 -0.974
O 0.616 2.646 1.945
O -0.346 2.548 -0.079
H 1.089 -0.011 2.635
H -1.885 1.429 -0.887

Structure: C[S@](=O)[C@H]1COC(=O)[C@@H]1N

19
C5H9NO3S
C 1.527 -0.775 -0.382
H 1.909 -1.699 -0.812
C 0.230 1.692 1.103
S 0.101 0.068 1.859
H -2.514 0.305 -1.037
H 2.292 -0.321 0.244
O 1.395 -0.162 2.552
C -0.115 0.211 -1.642
N -2.072 -0.156 -0.250
C -0.829 -0.747 -0.701
H 0.263 2.386 1.940
O -0.635 0.943 -2.433
H 1.152 1.764 0.530
H -0.961 -1.675 -1.275
H -0.648 1.883 0.491
H -2.708 -0.858 0.100
O 1.215 0.131 -1.461
H 0.178 -1.994 0.803
C 0.221 -0.996 0.371

Structure: C[S@](=O)[C@@H]1COC(=O)[C@@H]1N